Computed bonds broken and formed (isolated molecules, 298.15 K, bond dissociation enthalpies in kJ/mol, ±3 kJ/mol)

c1cc2c(cn1)nnc1cnncc12 + CCl (chloromethane) → C (methane) + Clc1nncc2nnc3cnccc3c12; broken H-C in c1cc2c(cn1)nnc1cnncc12 448, C-Cl in CCl (chloromethane) 350; formed H-C in C (methane) 438, C-Cl in Clc1nncc2nnc3cnccc3c12 370; ΔH 798 - 808 = -10 kJ/mol